## Electron affinities of radicals, computed (gas phase, 298.15 K, machine-learned potential, ±0.6 kcal/mol)

{"radical": "O=C([CH]O)C=CO", "anion": "O=C(C=CO)[CH-]O", "electron_affinity_kcal_per_mol": 42.8}
{"radical": "CC(=O)Oc1cccc([N]CCO)c1", "anion": "CC(=O)Oc1cccc([N-]CCO)c1", "electron_affinity_kcal_per_mol": 52.2}
{"radical": "[CH2]C(=O)Oc1cccc(NCCO)c1", "anion": "[CH2-]C(=O)Oc1cccc(NCCO)c1", "electron_affinity_kcal_per_mol": 52.7}
{"radical": "COCC#CC[S]", "anion": "COCC#CC[S-]", "electron_affinity_kcal_per_mol": 54.9}
{"radical": "CC(=O)Oc1ccnc(C[O])n1", "anion": "CC(=O)Oc1ccnc(C[O-])n1", "electron_affinity_kcal_per_mol": 55.7}
{"radical": "[CH2]S(=O)(=O)c1cccc2ccc(OC(C)=O)cc12", "anion": "[CH2-]S(=O)(=O)c1cccc2ccc(OC(C)=O)cc12", "electron_affinity_kcal_per_mol": 58.2}
{"radical": "[CH2]C(=O)Oc1ccc2cccc(S(C)(=O)=O)c2c1", "anion": "[CH2-]C(=O)Oc1ccc2cccc(S(C)(=O)=O)c2c1", "electron_affinity_kcal_per_mol": 59.7}
{"radical": "CC(=O)Oc1cccc(NCC[O])c1", "anion": "CC(=O)Oc1cccc(NCC[O-])c1", "electron_affinity_kcal_per_mol": 60.3}
{"radical": "[CH2]C(=O)Oc1ccnc(CO)n1", "anion": "[CH2-]C(=O)Oc1ccnc(CO)n1", "electron_affinity_kcal_per_mol": 64.2}
{"radical": "O=C[CH]C(=O)c1ccc(Cl)cc1", "anion": "O=C[CH-]C(=O)c1ccc(Cl)cc1", "electron_affinity_kcal_per_mol": 73.5}
{"radical": "NCC[N]S(=O)(=O)c1ccccc1", "anion": "NCC[N-]S(=O)(=O)c1ccccc1", "electron_affinity_kcal_per_mol": 74.6}
{"radical": "[O]C=CC(=O)CO", "anion": "O=C(C=C[O-])CO", "electron_affinity_kcal_per_mol": 75.4}